Reaction enthalpies from bond strengths, calculated (isolated molecules, 298.15 K, bond dissociation enthalpies in kJ/mol, ±2 kJ/mol)

CC(C)NC(C(=O)O)C(F)F + hydrogen chloride (Cl) → CC(C)NC(Cl)C(=O)O + FCF; broken C-C in CC(C)NC(C(=O)O)C(F)F 310, Cl-H in hydrogen chloride (Cl) 431; formed C-Cl in CC(C)NC(Cl)C(=O)O 273, C-H in FCF 425; ΔH 741 - 698 = 43 kJ/mol